Bond strengths, calculated (gas phase, 298.15 K, machine-learned potential, ±0.02 eV)

CC(=O)C(C)CC=O:

bond: radicals formed; bond dissociation enthalpy (eV)
- C-C: methyl radical ([CH3]) + CC([C]=O)CC=O; 3.730
- C-C: acetyl radical (C[C]=O) + C[CH]CC=O; 3.618
- C-C: CC(=O)[CH]CC=O + methyl radical ([CH3]); 3.583
- C-C: C[CH]C(C)=O + [CH2]C=O; 3.245
- C-C: [CH2]C(C)C(C)=O + formyl radical ([CH]=O); 3.740
- C-H: [CH2]C(=O)C(C)CC=O + hydrogen atom ([H]); 4.194
- C-H: C[C](CC=O)C(C)=O + hydrogen atom ([H]); 3.913
- C-H: [CH2]C(CC=O)C(C)=O + hydrogen atom ([H]); 4.396
- C-H: CC(=O)C(C)[CH]C=O + hydrogen atom ([H]); 3.983
- C-H: CC(=O)C(C)C[C]=O + hydrogen atom ([H]); 3.912

CC(=O)CC(N)CC=O:

- C-C: methyl radical ([CH3]) + NC(C[C]=O)CC=O; 3.697
- C-C: acetyl radical (C[C]=O) + [CH2]C(N)CC=O; 3.650
- C-C: [CH2]C(C)=O + N[CH]CC=O; 3.350
- C-N: CC(=O)C[CH]CC=O + amino radical ([NH2]); 3.761
- C-C: CC(=O)C[CH]N + [CH2]C=O; 3.291
- C-C: [CH2]C(N)CC(C)=O + formyl radical ([CH]=O); 3.640
- C-H: [CH2]C(=O)CC(N)CC=O + hydrogen atom ([H]); 4.199
- C-H: CC(=O)[CH]C(N)CC=O + hydrogen atom ([H]); 4.018
- C-H: CC(=O)C[C](N)CC=O + hydrogen atom ([H]); 3.937
- N-H: CC(=O)CC([NH])CC=O + hydrogen atom ([H]); 4.375
- C-H: CC(=O)CC(N)[CH]C=O + hydrogen atom ([H]); 3.952
- C-H: CC(=O)CC(N)C[C]=O + hydrogen atom ([H]); 3.877

CC(=O)NC(C)CC=O:

- C-C: methyl radical ([CH3]) + CC(CC=O)N[C]=O; 3.842
- C-N: acetyl radical (C[C]=O) + CC([NH])CC=O; 4.225
- C-N: CC([NH])=O + C[CH]CC=O; 4.189
- C-C: CC(=O)N[CH]CC=O + methyl radical ([CH3]); 3.629
- C-C: C[CH]NC(C)=O + [CH2]C=O; 3.371
- C-C: [CH2]C(C)NC(C)=O + formyl radical ([CH]=O); 3.688
- C-H: [CH2]C(=O)NC(C)CC=O + hydrogen atom ([H]); 4.335
- N-H: CC(=O)[N]C(C)CC=O + hydrogen atom ([H]); 4.729
- C-H: C[C](CC=O)NC(C)=O + hydrogen atom ([H]); 4.124
- C-H: [CH2]C(CC=O)NC(C)=O + hydrogen atom ([H]); 4.435
- C-H: CC(=O)NC(C)[CH]C=O + hydrogen atom ([H]); 3.983
- C-H: CC(=O)NC(C)C[C]=O + hydrogen atom ([H]); 3.871